A relaxed molecule, calculated positions (nm). Atoms in the order of the SMILES, hydrogens last

## N#CC[C@@H]1COC1=O

atom x y z
N1 -0.2762 0.1023 -0.1243
C2 -0.1758 0.0449 -0.1210
C3 -0.0480 -0.0254 -0.1112
C4 -0.0056 -0.0411 0.0341
C5 0.0439 0.0833 0.1082
O6 0.1775 0.0241 0.1197
C7 0.1383 -0.0881 0.0523
O8 0.2036 -0.1821 0.0216
H9 -0.0572 -0.1233 -0.1581
H10 0.0270 0.0308 -0.1670
H11 -0.0770 -0.1012 0.0898
H12 0.0478 0.1748 0.0498
H13 0.0015 0.1010 0.2065